Bond strengths of O=C(O)CC(=O)OC1CCC1 (calculated, gas phase, 298.15 K, from a machine-learned potential, ±2 kJ/mol)

| bond | radicals formed | bond dissociation enthalpy (kJ/mol) |
| --- | --- | --- |
| C-O | O=[C]CC(=O)OC1CCC1 + [OH] | 459 |
| C-C | O=[C]O + [CH2]C(=O)OC1CCC1 | 365 |
| C-C | [CH2]C(=O)O + O=[C]OC1CCC1 | 367 |
| C-O | O=[C]CC(=O)O + [O]C1CCC1 | 418 |
| C-O | [O]C(=O)CC(=O)O + [CH]1CCC1 | 399 |
| O-H | [O]C(=O)CC(=O)OC1CCC1 + [H] | 465 |
| C-H | O=C(O)[CH]C(=O)OC1CCC1 + [H] | 389 |
| C-H | O=C(O)CC(=O)O[C]1CCC1 + [H] | 420 |
| C-H | O=C(O)CC(=O)OC1[CH]CC1 + [H] | 424 |
| C-H | O=C(O)CC(=O)OC1C[CH]C1 + [H] | 422 |